Calculated conformers (isolated molecules, atoms numbered as in the SMILES, hydrogens last, machine-learned potential, ±0.4 kJ/mol)

FC(F)c1cccc(/C=C/Oc2ccccc2)c1:

conformer  shape                                                                            ΔE (kJ/mol)
1          F1-C2-C4-C5 -149°; C7-C8-C9-C10 158°; C9-C10-O11-C12 152°; C10-O11-C12-C13 153°  0.0
2          F1-C2-C4-C5 37°; C7-C8-C9-C10 22°; C9-C10-O11-C12 -151°; C10-O11-C12-C13 29°     0.8
3          F1-C2-C4-C5 38°; C7-C8-C9-C10 -12°; C9-C10-O11-C12 153°; C10-O11-C12-C13 -28°    0.8
4          F1-C2-C4-C5 -153°; C7-C8-C9-C10 163°; C9-C10-O11-C12 -2°; C10-O11-C12-C13 98°    2.9
5          F1-C2-C4-C5 30°; C7-C8-C9-C10 21°; C9-C10-O11-C12 2°; C10-O11-C12-C13 89°        3.2

FC(F)c1cccc(/C=C\Oc2ccccc2)c1:

conformer  shape                                                                             ΔE (kJ/mol)
1          F1-C2-C4-C5 60°; C7-C8-C9-C10 -180°; C9-C10-O11-C12 162°; C10-O11-C12-C13 -34°    0.0
2          F1-C2-C4-C5 114°; C7-C8-C9-C10 178°; C9-C10-O11-C12 -161°; C10-O11-C12-C13 -150°  1.4
3          F1-C2-C4-C5 118°; C7-C8-C9-C10 179°; C9-C10-O11-C12 160°; C10-O11-C12-C13 -33°    1.8
4          F1-C2-C4-C5 77°; C7-C8-C9-C10 177°; C9-C10-O11-C12 163°; C10-O11-C12-C13 -34°     2.4
5          F1-C2-C4-C5 -22°; C7-C8-C9-C10 -144°; C9-C10-O11-C12 47°; C10-O11-C12-C13 -155°   10.1

CC(C)CC(=O)/N=C/CF:

conformer  shape                                                                      ΔE (kJ/mol)
1          C1-C2-C4-C5 -70°; C2-C4-C5-O6 -6°; C4-C5-N7-C8 128°; N7-C8-C9-F10 144°     0.0
2          C1-C2-C4-C5 -60°; C2-C4-C5-O6 126°; C4-C5-N7-C8 133°; N7-C8-C9-F10 147°    0.2
3          C1-C2-C4-C5 -177°; C2-C4-C5-O6 -103°; C4-C5-N7-C8 135°; N7-C8-C9-F10 144°  1.5
4          C1-C2-C4-C5 -169°; C2-C4-C5-O6 18°; C4-C5-N7-C8 136°; N7-C8-C9-F10 0°      4.3
5          C1-C2-C4-C5 65°; C2-C4-C5-O6 -6°; C4-C5-N7-C8 -127°; N7-C8-C9-F10 -143°    4.9

CC(C)CC(=O)/N=C\CF:

conformer  shape                                                                       ΔE (kJ/mol)
1          C1-C2-C4-C5 -169°; C2-C4-C5-O6 17°; C4-C5-N7-C8 129°; N7-C8-C9-F10 -156°    0.0
2          C1-C2-C4-C5 70°; C2-C4-C5-O6 6°; C4-C5-N7-C8 -129°; N7-C8-C9-F10 155°       0.9
3          C1-C2-C4-C5 -177°; C2-C4-C5-O6 -129°; C4-C5-N7-C8 -141°; N7-C8-C9-F10 156°  1.1